# Reaction enthalpies from bond strengths, computed (gas phase, 298.15 K, bond dissociation enthalpies in kJ/mol, ±2 kJ/mol)

COC(=O)c1cccc(C2CC2)n1 + [H][H] → O=Cc1cccc(C2CC2)n1 + CO; broken C-O in COC(=O)c1cccc(C2CC2)n1 420, H-H in [H][H] 435; formed C-H in O=Cc1cccc(C2CC2)n1 383, O-H in CO 438; ΔH 855 - 821 = 34 kJ/mol